Isomers of C12H18N4O4, computed (isolated molecules, 298.15 K, ±1.3 kJ/mol)

isomer                                                  ΔH relative to the lowest isomer listed (kJ/mol)
CC(=O)N[C@@H]1N[C@@H](Oc2ncc[nH]2)CC[C@@H]2OCO[C@@H]12  9.0
CC(=O)N[C@@H]1N[C@@H](Oc2ncc[nH]2)CC[C@H]2OCO[C@H]12    7.2
CC(=O)N[C@@H]1N[C@@H](Oc2ncc[nH]2)CC[C@H]2OCO[C@@H]12   0.0